Calculated bond strengths (isolated molecules, 298.15 K, some bonds left out, ±0.6 kcal/mol)

C[Si](C)(C)c1onnc1C(=O)Oc1ccc(C=NO)nn1

bond: radicals formed, bond dissociation enthalpy (kcal/mol)
- C-Si: [CH3] + C[Si](C)c1onnc1C(=O)Oc1ccc(C=NO)nn1, 93.1
- C-C: C[Si](C)(C)c1[c]nno1 + O=[C]Oc1ccc(C=NO)nn1, 113.7
- C-O: C[Si](C)(C)c1onnc1[C]=O + [O]c1ccc(C=NO)nn1, 80.1
- C-O: C[Si](C)(C)c1onnc1C([O])=O + ON=Cc1cc[c]nn1, 100.9
- C-C: C[Si](C)(C)c1onnc1C(=O)Oc1cc[c]nn1 + [CH]=NO, 110.5
- N-O: C[Si](C)(C)c1onnc1C(=O)Oc1ccc(C=[N])nn1 + [OH], 63.8
- C-H: [CH2][Si](C)(C)c1onnc1C(=O)Oc1ccc(C=NO)nn1 + [H], 101.9
- C-H: C[Si](C)(C)c1onnc1C(=O)Oc1[c]cc(C=NO)nn1 + [H], 112.9
- C-H: C[Si](C)(C)c1onnc1C(=O)Oc1c[c]c(C=NO)nn1 + [H], 113.4
- C-H: C[Si](C)(C)c1onnc1C(=O)Oc1ccc([C]=NO)nn1 + [H], 108.6
- O-H: C[Si](C)(C)c1onnc1C(=O)Oc1ccc(C=N[O])nn1 + [H], 83.9

O=C(CO)NCCl

- C-C: O=[C]NCCl + [CH2]O, 86.8
- C-O: [CH2]C(=O)NCCl + [OH], 93.0
- C-N: O=[C]CO + [NH]CCl, 97.9
- C-N: [NH]C(=O)CO + [CH2]Cl, 95.1
- C-Cl: [CH2]NC(=O)CO + [Cl], 78.0
- C-H: O=C([CH]O)NCCl + [H], 84.2
- O-H: [O]CC(=O)NCCl + [H], 105.5
- N-H: O=C(CO)[N]CCl + [H], 110.3
- C-H: O=C(CO)N[CH]Cl + [H], 94.9

CC(=O)COC(=O)c1cccc(C=O)c1

- C-C: [CH3] + O=[C]COC(=O)c1cccc(C=O)c1, 85.7
- C-C: C[C]=O + [CH2]OC(=O)c1cccc(C=O)c1, 81.5
- C-O: [CH2]C(C)=O + [O]C(=O)c1cccc(C=O)c1, 82.7
- C-O: CC(=O)C[O] + O=[C]c1cccc(C=O)c1, 100.0
- C-C: CC(=O)CO[C]=O + O=Cc1c[c]ccc1, 108.9
- C-C: CC(=O)COC(=O)c1c[c]ccc1 + [CH]=O, 99.0
- C-H: [CH2]C(=O)COC(=O)c1cccc(C=O)c1 + [H], 96.8
- C-H: CC(=O)[CH]OC(=O)c1cccc(C=O)c1 + [H], 89.9
- C-H: CC(=O)COC(=O)c1[c]ccc(C=O)c1 + [H], 114.0
- C-H: CC(=O)COC(=O)c1c[c]cc(C=O)c1 + [H], 113.2
- C-H: CC(=O)COC(=O)c1cc[c]c(C=O)c1 + [H], 114.1
- C-H: CC(=O)COC(=O)c1cccc([C]=O)c1 + [H], 91.2
- C-H: CC(=O)COC(=O)c1[c]c(C=O)ccc1 + [H], 114.5

COc1cccc(C(=O)OCC(C)=O)c1

- C-O: [CH3] + CC(=O)COC(=O)c1cccc([O])c1, 67.1
- C-O: C[O] + CC(=O)COC(=O)c1c[c]ccc1, 102.5
- C-C: COc1c[c]ccc1 + CC(=O)CO[C]=O, 109.3
- C-O: COc1cccc([C]=O)c1 + CC(=O)C[O], 99.3
- C-O: COc1cccc(C([O])=O)c1 + [CH2]C(C)=O, 81.9
- C-C: [CH2]OC(=O)c1cccc(OC)c1 + C[C]=O, 81.2
- C-C: COc1cccc(C(=O)OC[C]=O)c1 + [CH3], 85.4
- C-H: [CH2]Oc1cccc(C(=O)OCC(C)=O)c1 + [H], 98.2
- C-H: COc1[c]ccc(C(=O)OCC(C)=O)c1 + [H], 113.4
- C-H: COc1c[c]cc(C(=O)OCC(C)=O)c1 + [H], 113.0
- C-H: COc1cc[c]c(C(=O)OCC(C)=O)c1 + [H], 114.6
- C-H: COc1cccc(C(=O)O[CH]C(C)=O)c1 + [H], 89.1
- C-H: [CH2]C(=O)COC(=O)c1cccc(OC)c1 + [H], 96.3
- C-H: COc1[c]c(C(=O)OCC(C)=O)ccc1 + [H], 114.0

N=C(Cc1ccc([N+](=O)[O-])cc1)OCB(O)O

- C-C: N=[C]OCB(O)O + [CH2]c1ccc([N+](=O)[O-])cc1, 81.5
- C-C: [CH2]C(=N)OCB(O)O + O=[N+]([O-])c1cc[c]cc1, 97.1
- C-O: N=[C]Cc1ccc([N+](=O)[O-])cc1 + [O]CB(O)O, 96.5
- C-O: N=C([O])Cc1ccc([N+](=O)[O-])cc1 + [CH2]B(O)O, 76.1
- C-B: [CH2]OC(=N)Cc1ccc([N+](=O)[O-])cc1 + O[B]O, 102.7
- N-H: [N]=C(Cc1ccc([N+](=O)[O-])cc1)OCB(O)O + [H], 99.1
- C-H: N=C([CH]c1ccc([N+](=O)[O-])cc1)OCB(O)O + [H], 86.6
- C-H: N=C(Cc1[c]cc([N+](=O)[O-])cc1)OCB(O)O + [H], 114.7
- C-H: N=C(Cc1c[c]c([N+](=O)[O-])cc1)OCB(O)O + [H], 115.9
- C-H: N=C(Cc1ccc([N+](=O)[O-])cc1)O[CH]B(O)O + [H], 92.9
- O-H: N=C(Cc1ccc([N+](=O)[O-])cc1)OCB([O])O + [H], 117.8

Nc1ccc(C[SiH3])cc1

- C-N: [NH2] + [SiH3]Cc1cc[c]cc1, 103.8
- C-C: Nc1cc[c]cc1 + [CH2][SiH3], 101.7
- C-Si: [CH2]c1ccc(N)cc1 + [SiH3], 73.8
- N-H: [NH]c1ccc(C[SiH3])cc1 + [H], 89.5
- C-H: Nc1[c]cc(C[SiH3])cc1 + [H], 113.1
- C-H: Nc1c[c]c(C[SiH3])cc1 + [H], 112.4
- C-H: Nc1ccc([CH][SiH3])cc1 + [H], 86.4
- Si-H: Nc1ccc(C[SiH2])cc1 + [H], 92.0